# Enthalpies of isomers, computed (isolated molecules, 298.15 K)

## C14H21N5O2 (±1.3 kJ/mol)

isomer: ΔH relative to the lowest isomer listed (kJ/mol)
O=C(Nc1cn[nH]n1)[C@]12CC[C@@H]3CCNC[C@@]31CCOC2: 0.0
O=C(Nc1cn[nH]n1)[C@]12CC[C@@H]3CCNC[C@]31CCOC2: 144.3
O=C(Nc1cn[nH]n1)[C@]12CC[C@H]3CCNC[C@@]31CCOC2: 0.1
O=C(Nc1cn[nH]n1)[C@]12CC[C@H]3CCNC[C@]31CCOC2: 18.4

## C15H24F3N (±1.2 kJ/mol)

C[C@H]1CC[C@]23CN[C@@](C)(C(F)(F)F)C[C@H]2CC[C@@H]3C1: 0.0
C[C@H]1CC[C@]23CN[C@](C)(C(F)(F)F)C[C@@H]2CC[C@H]3C1: 90.0
C[C@H]1CC[C@]23CN[C@@](C)(C(F)(F)F)C[C@@H]2CC[C@@H]3C1: 7.1
C[C@H]1CC[C@]23CN[C@@](C)(C(F)(F)F)C[C@@H]2CC[C@H]3C1: 91.5

## C9H9F3S2 (±3 kJ/mol)

Fc1ccc(CSSCC(F)F)cc1: 48.9
C#C[C@]12C[C@H](C(F)(F)F)[C@H]1CSCS2: 246.9
CSSCc1ccc(C(F)(F)F)cc1: 0.0

## C6H9F2NS (±0.8 kJ/mol)

C=C[C@H](N/C=C\S)C(F)F: 0.0
C=C[C@H](N/C=C/S)C(F)F: 7.7